**Tautomeric equilibria (computed, gas phase, 298.15 K, from a machine-learned potential, ±0.6 kcal/mol)**

tautomer A	tautomer B	ΔH (A to B) (kcal/mol)	ΔG (A to B) (kcal/mol)
COC(O)=CNc1cccc(S(C)(=O)=O)c1	COC(=O)CNc1cccc(S(C)(=O)=O)c1	-25.3	-25.3
COC(O)C=Nc1cccc(S(C)(=O)=O)c1	COC(=O)CNc1cccc(S(C)(=O)=O)c1	-23.0	-23.2
COC(=O)CN=C1C=CC=C(S)C1	COC(=O)CNc1cccc(S)c1	-24.7	-24.9
COC(O)=CNc1cccc(S)c1	COC(=O)CNc1cccc(S)c1	-23.1	-23.8
COC(O)=CN=C1C=C(S)C=CC1	COC(=O)CNc1cccc(S)c1	-42.9	-42.3
COC(=O)C=NC1=CCCC(=S)C1	COC(=O)CNc1cccc(S)c1	-31.7	-32.1
COC(O)=CNc1cccc(SC)c1	COC(=O)CNc1cccc(SC)c1	-25.6	-25.5
COC(O)C=Nc1cccc(SC)c1	COC(=O)CNc1cccc(SC)c1	-21.7	-21.8
COC(O)=CNc1ccccc1	COC(=O)CNc1ccccc1	-24.1	-24.1
COC(O)C=Nc1ccccc1	COC(=O)CNc1ccccc1	-21.7	-21.8
COC(=O)c1cccc(NC=CO)c1	COC(=O)c1cccc(NCC=O)c1	-6.7	-5.8
COC(=O)c1cccc(N=CCO)c1	COC(=O)c1cccc(NCC=O)c1	-4.7	-4.8
COC(=O)c1cccc(NCN=C(C)O)c1	COC(=O)c1cccc(NCNC(C)=O)c1	-13.6	-14.5
C=C(O)NCNc1cccc(C(=O)OC)c1	COC(=O)c1cccc(NCNC(C)=O)c1	-26.3	-26.9
C=C(O)c1cccc(NCOC)c1	COCNc1cccc(C(C)=O)c1	-13.6	-13.9
COCNc1cccc(C(=N)O)c1	COCNc1cccc(C(N)=O)c1	-11.7	-11.9
COCNc1cccc(N=C(C)O)c1	COCNc1cccc(NC(C)=O)c1	-10.2	-10.7
C=C(O)Nc1cccc(NCOC)c1	COCNc1cccc(NC(C)=O)c1	-24.6	-25.2
COc1cccc(N=CC(O)O)c1	COc1cccc(NCC(=O)O)c1	-21.8	-21.7
COc1cccc(NC=C(O)O)c1	COc1cccc(NCC(=O)O)c1	-21.7	-21.8
COc1cccc(N=CC(N)O)c1	COc1cccc(NCC(N)=O)c1	-21.9	-21.8
COc1cccc(NCC(=N)O)c1	COc1cccc(NCC(N)=O)c1	-12.4	-12.5
COc1cccc(NC=C(N)O)c1	COc1cccc(NCC(N)=O)c1	-21.1	-21.1
COc1cccc(NC=CO)c1	COc1cccc(NCC=O)c1	-10.5	-9.7
COc1cccc(N=CCO)c1	COc1cccc(NCC=O)c1	-4.3	-4.4